Computed bond strengths (isolated molecules, 298.15 K, from a machine-learned potential, ±0.5 kcal/mol):

OCCC1CCC(OC(F)(F)F)C1:

{"bond": "C-C", "radicals_formed": "[CH2]O + [CH2]C1CCC(OC(F)(F)F)C1", "bond_dissociation_enthalpy_kcal_per_mol": 86.5}
{"bond": "C-C", "radicals_formed": "[CH2]CO + FC(F)(F)OC1C[CH]CC1", "bond_dissociation_enthalpy_kcal_per_mol": 86.6}
{"bond": "C-O", "radicals_formed": "hydroxyl radical ([OH]) + [CH2]CC1CCC(OC(F)(F)F)C1", "bond_dissociation_enthalpy_kcal_per_mol": 94.3}
{"bond": "C-H", "radicals_formed": "O[CH]CC1CCC(OC(F)(F)F)C1 + hydrogen atom ([H])", "bond_dissociation_enthalpy_kcal_per_mol": 94.9}
{"bond": "C-H", "radicals_formed": "OCC[C]1CCC(OC(F)(F)F)C1 + hydrogen atom ([H])", "bond_dissociation_enthalpy_kcal_per_mol": 95.4}
{"bond": "C-H", "radicals_formed": "OCCC1[CH]C(OC(F)(F)F)CC1 + hydrogen atom ([H])", "bond_dissociation_enthalpy_kcal_per_mol": 97.3}
{"bond": "C-H", "radicals_formed": "OCCC1CC[C](OC(F)(F)F)C1 + hydrogen atom ([H])", "bond_dissociation_enthalpy_kcal_per_mol": 97.5}
{"bond": "C-H", "radicals_formed": "OCCC1C[CH]C(OC(F)(F)F)C1 + hydrogen atom ([H])", "bond_dissociation_enthalpy_kcal_per_mol": 97.5}
{"bond": "C-H", "radicals_formed": "OCCC1[CH]CC(OC(F)(F)F)C1 + hydrogen atom ([H])", "bond_dissociation_enthalpy_kcal_per_mol": 97.8}
{"bond": "C-O", "radicals_formed": "OCCC1C[CH]CC1 + [O]C(F)(F)F", "bond_dissociation_enthalpy_kcal_per_mol": 98.2}
{"bond": "C-H", "radicals_formed": "OC[CH]C1CCC(OC(F)(F)F)C1 + hydrogen atom ([H])", "bond_dissociation_enthalpy_kcal_per_mol": 99.7}
{"bond": "C-O", "radicals_formed": "[O]C1CCC(CCO)C1 + F[C](F)F", "bond_dissociation_enthalpy_kcal_per_mol": 104.6}
{"bond": "O-H", "radicals_formed": "[O]CCC1CCC(OC(F)(F)F)C1 + hydrogen atom ([H])", "bond_dissociation_enthalpy_kcal_per_mol": 105.3}
{"bond": "C-F", "radicals_formed": "OCCC1CCC(O[C](F)F)C1 + fluorine atom ([F])", "bond_dissociation_enthalpy_kcal_per_mol": 127.7}

Clc1ccn[nH]1:

{"bond": "C-Cl", "radicals_formed": "chlorine atom ([Cl]) + [c]1ccn[nH]1", "bond_dissociation_enthalpy_kcal_per_mol": 100.5}
{"bond": "N-H", "radicals_formed": "ClC1=CC=N[N]1 + hydrogen atom ([H])", "bond_dissociation_enthalpy_kcal_per_mol": 103.9}
{"bond": "C-H", "radicals_formed": "Clc1c[c]n[nH]1 + hydrogen atom ([H])", "bond_dissociation_enthalpy_kcal_per_mol": 117.2}
{"bond": "C-H", "radicals_formed": "Clc1[c]cn[nH]1 + hydrogen atom ([H])", "bond_dissociation_enthalpy_kcal_per_mol": 121.7}

COCCC(=O)NCC1CO1:

{"bond": "C-C", "radicals_formed": "[CH2]OC + [CH2]C(=O)NCC1CO1", "bond_dissociation_enthalpy_kcal_per_mol": 84.3}
{"bond": "C-O", "radicals_formed": "methyl radical ([CH3]) + [O]CCC(=O)NCC1CO1", "bond_dissociation_enthalpy_kcal_per_mol": 85.1}
{"bond": "C-O", "radicals_formed": "methoxy radical (C[O]) + [CH2]CC(=O)NCC1CO1", "bond_dissociation_enthalpy_kcal_per_mol": 87.2}
{"bond": "C-C", "radicals_formed": "[CH2]NC(=O)CCOC + [CH]1CO1", "bond_dissociation_enthalpy_kcal_per_mol": 89.5}
{"bond": "C-C", "radicals_formed": "[CH2]COC + O=[C]NCC1CO1", "bond_dissociation_enthalpy_kcal_per_mol": 89.8}
{"bond": "C-H", "radicals_formed": "COCCC(=O)N[CH]C1CO1 + hydrogen atom ([H])", "bond_dissociation_enthalpy_kcal_per_mol": 90.9}
{"bond": "C-N", "radicals_formed": "COCCC([NH])=O + [CH2]C1CO1", "bond_dissociation_enthalpy_kcal_per_mol": 95.3}
{"bond": "C-H", "radicals_formed": "CO[CH]CC(=O)NCC1CO1 + hydrogen atom ([H])", "bond_dissociation_enthalpy_kcal_per_mol": 95.6}
{"bond": "C-H", "radicals_formed": "[CH2]OCCC(=O)NCC1CO1 + hydrogen atom ([H])", "bond_dissociation_enthalpy_kcal_per_mol": 97.1}
{"bond": "C-H", "radicals_formed": "COC[CH]C(=O)NCC1CO1 + hydrogen atom ([H])", "bond_dissociation_enthalpy_kcal_per_mol": 97.1}
{"bond": "C-N", "radicals_formed": "COCC[C]=O + [NH]CC1CO1", "bond_dissociation_enthalpy_kcal_per_mol": 99.2}
{"bond": "C-H", "radicals_formed": "COCCC(=O)NCC1[CH]O1 + hydrogen atom ([H])", "bond_dissociation_enthalpy_kcal_per_mol": 103.5}
{"bond": "C-H", "radicals_formed": "COCCC(=O)NC[C]1CO1 + hydrogen atom ([H])", "bond_dissociation_enthalpy_kcal_per_mol": 103.5}
{"bond": "N-H", "radicals_formed": "COCCC(=O)[N]CC1CO1 + hydrogen atom ([H])", "bond_dissociation_enthalpy_kcal_per_mol": 109.7}